# Computed bond lengths and angles of CC(C)(CNO)[C@H]1CCNc2cncc(C(=O)O)c21 (gas phase, atoms numbered as in the SMILES, hydrogens last)

| bond | length (Å) |
| --- | --- |
| C1-C2 | 1.532 |
| C2-C3 | 1.531 |
| C2-C4 | 1.532 |
| C4-N5 | 1.458 |
| N5-O6 | 1.441 |
| C2-C7 | 1.565 |
| C7-C8 | 1.537 |
| C8-C9 | 1.519 |
| C9-N10 | 1.455 |
| N10-C11 | 1.378 |
| C11:C12 | 1.403 |
| C12:N13 | 1.325 |
| N13:C14 | 1.335 |
| C14:C15 | 1.395 |
| C15-C16 | 1.486 |
| C16=O17 | 1.207 |
| C16-O18 | 1.349 |
| C15:C19 | 1.402 |
| C19-C7 | 1.509 |
| C19:C11 | 1.402 |

| angle | value (degrees) |
| --- | --- |
| C1-C2-C3 | 107.2 |
| C1-C2-C4 | 109.1 |
| C1-C2-C7 | 108.9 |
| C3-C2-C4 | 107.3 |
| C3-C2-C7 | 114.0 |
| C4-C2-C7 | 110.2 |
| C2-C4-N5 | 112.0 |
| C4-N5-O6 | 106.5 |
| C2-C7-C8 | 116.6 |
| C2-C7-C19 | 112.6 |
| C8-C7-C19 | 106.8 |
| C7-C8-C9 | 113.7 |
| C8-C9-N10 | 111.1 |
| C9-N10-C11 | 122.5 |